Distorted molecules: calculated positions (nm) and forces (kJ/mol/nm, ±9); atoms in the order of the SMILES, hydrogens last

C=C[C@H](S/C=C\Cl)C1CCC1

Energy above the relaxed shape: 98.2 kJ/mol

atom x y z Fx Fy Fz
C1 -0.1178 0.2440 -0.0238 122 -325 -187
C2 -0.0736 0.1451 0.0538 -265 1238 2032
C3 -0.0238 0.0145 0.0231 -1021 -702 -7764
S4 -0.1255 -0.1247 0.0651 -356 -811 934
C5 -0.2812 -0.0808 0.0011 150 286 -33
C6 -0.3908 -0.1558 0.0119 27 -84 44
Cl7 -0.3902 -0.3086 0.0915 -1 11 -10
C8 0.1180 -0.0141 0.0426 1172 -111 1586
C9 0.1914 -0.1348 -0.0201 -229 -18 -51
C10 0.3189 -0.0479 -0.0254 -71 40 80
C11 0.2288 0.0771 -0.0148 -173 29 -30
H12 -0.1511 0.3379 0.0180 30 -66 49
H13 -0.1209 0.2334 -0.1315 10 -43 -31
H14 -0.0713 0.1567 0.1616 -243 643 265
H15 -0.0316 0.0128 -0.1078 139 35 2881
H16 -0.2886 0.0153 -0.0483 21 -8 -11
H17 -0.4865 -0.1259 -0.0273 28 0 -21
H18 0.1249 -0.0179 0.1516 759 -140 271
H19 0.1527 -0.1548 -0.1201 -23 26 -6
H20 0.1942 -0.2279 0.0360 -8 12 18
H21 0.3830 -0.0569 -0.1127 -29 -2 -14
H22 0.3791 -0.0607 0.0645 -11 -2 -15
H23 0.2626 0.1606 0.0461 -2 7 12
H24 0.2003 0.1141 -0.1134 -24 -17 2

C[S@](=O)[C@H]1NC(=O)[C@@H]1CC(=O)O

Energy above the relaxed shape: 46.4 kJ/mol

atom x y z Fx Fy Fz
C1 0.1814 -0.1953 0.0189 22 0 -4
S2 0.2135 -0.0335 0.0884 -38 -4 -26
O3 0.2525 -0.0527 0.2303 20 -12 21
C4 0.0400 0.0208 0.0959 -12 18 27
N5 0.0318 0.1416 0.1758 150 -554 468
C6 -0.0011 0.2240 0.0709 1433 -9626 574
O7 -0.0178 0.3325 0.0620 -1627 10584 -918
C8 -0.0091 0.1037 -0.0255 56 -314 -73
C9 -0.1485 0.0767 -0.0769 23 6 -13
C10 -0.1563 -0.0468 -0.1620 40 -42 -9
O11 -0.0638 -0.1195 -0.1885 -22 24 -1
O12 -0.2809 -0.0686 -0.2066 -43 12 -3
H13 0.2778 -0.2437 0.0055 -11 -3 1
H14 0.1300 -0.1837 -0.0763 3 -2 3
H15 0.1209 -0.2515 0.0899 -3 2 5
H16 -0.0224 -0.0619 0.1302 17 -9 -11
H17 0.0707 0.1603 0.2671 7 -42 -32
H18 0.0635 0.1092 -0.1065 -4 -11 -8
H19 -0.1833 0.1613 -0.1365 -9 -12 -5
H20 -0.2197 0.0661 0.0051 -10 -7 9
H21 -0.2780 -0.1488 -0.2603 9 -9 -3

COP(OC)OCCc1ccccc1

Energy above the relaxed shape: 204.5 kJ/mol

atom x y z Fx Fy Fz
C1 -0.1140 -0.1649 -0.0833 -2959 1224 2137
O2 -0.1160 -0.0368 -0.1450 -208 492 -298
P3 -0.2062 0.0907 -0.0815 860 -2257 1770
O4 -0.1820 0.1895 -0.1975 -57 1471 -3374
C5 -0.2564 0.1670 -0.3228 -2457 -918 3067
O6 -0.0992 0.1556 0.0201 116 -129 255
C7 0.0367 0.1897 -0.0211 -1325 1732 144
C8 0.1282 0.1631 0.0947 1508 3083 1673
C9 0.1444 0.0184 0.1284 -3730 3408 3591
C10 0.0640 -0.0314 0.2315 -528 226 -30
C11 0.0669 -0.1671 0.2588 -1515 -688 3312
C12 0.1527 -0.2509 0.1926 363 -1919 -268
C13 0.2301 -0.1935 0.0911 1329 -6142 566
C14 0.2257 -0.0643 0.0711 4128 1560 -5902
H15 -0.2163 -0.1820 -0.0331 1031 67 -788
H16 -0.1030 -0.2424 -0.1541 634 -582 -716
H17 -0.0501 -0.1646 0.0036 838 -290 -217
H18 -0.2162 0.0840 -0.3762 502 -305 -411
H19 -0.3660 0.1339 -0.2855 2073 815 -1158
H20 -0.2607 0.2591 -0.3762 82 434 -294
H21 0.0612 0.1272 -0.1065 190 283 -209
H22 0.0323 0.3038 -0.0437 363 -2009 17
H23 0.2296 0.2114 0.0679 -1234 -872 176
H24 0.0959 0.2365 0.1910 520 -2265 -2327
H25 -0.0020 0.0374 0.2852 208 -386 -169
H26 0.0075 -0.2096 0.3518 1026 937 -2075
H27 0.1576 -0.3626 0.2200 -23 1914 -604
H28 0.2996 -0.2647 0.0331 -1061 1441 835
H29 0.2878 -0.0261 -0.0172 -672 -326 1300

C[S@](=O)[C@@H](CC=O)Cc1ccc(F)cc1

Energy above the relaxed shape: 1014.8 kJ/mol

atom x y z Fx Fy Fz
C1 0.0695 -0.2946 0.2451 -4069 -1448 -788
S2 0.0574 -0.1153 0.2591 2265 -4091 13658
O3 -0.0593 -0.0844 0.3570 1431 -720 -2364
C4 0.0333 -0.0755 0.1180 -4802 788 -14087
C5 -0.1053 -0.1059 0.0345 -875 -1815 5396
C6 -0.1205 -0.2304 -0.0399 10923 -673 1681
O7 -0.0207 -0.3054 -0.0650 -2954 1674 461
C8 0.0536 0.0606 0.1081 -783 12208 -249
C9 0.0434 0.1509 -0.0280 -3256 -1595 -3197
C10 -0.0720 0.2397 -0.0833 2116 -6287 16094
C11 -0.0697 0.2861 -0.1947 -4514 7741 -8573
C12 0.0187 0.2571 -0.2921 1272 -774 -2889
F13 -0.0040 0.3061 -0.4238 761 -773 2559
C14 0.1168 0.1640 -0.2624 -2219 1718 -803
C15 0.1166 0.1063 -0.1392 -1063 2037 2919
H16 0.0605 -0.3382 0.3538 759 711 -2224
H17 0.1439 -0.3373 0.1636 -1451 934 1964
H18 -0.0588 -0.3123 0.1995 3733 -73 1243
H19 0.0981 -0.1010 0.0385 1691 -1941 -29
H20 -0.1763 -0.1215 0.1304 704 537 -2011
H21 -0.1483 -0.0327 -0.0256 -276 1934 -571
H22 -0.2073 -0.2495 -0.0697 -7187 -1928 -2705
H23 -0.0550 0.1300 0.1807 3426 -1790 -1392
H24 0.1638 0.1073 0.1261 -2399 -1546 1061
H25 -0.1378 0.2586 0.0119 485 329 -2447
H26 -0.1537 0.3675 -0.2065 1571 -1560 -710
H27 0.1769 0.1326 -0.3374 1887 -972 -2012
H28 0.1854 0.0411 -0.1071 2825 -2625 16

C=CC[C@H]1O[C@@H]1CC(C)=O

Energy above the relaxed shape: 147.0 kJ/mol

atom x y z Fx Fy Fz
C1 0.2953 -0.0510 -0.2182 -296 436 7560
C2 0.2179 0.0191 -0.1209 2888 -2599 -2335
C3 0.2369 -0.0048 0.0247 -1921 2444 563
C4 0.1079 -0.0459 0.0888 -299 -5294 -5077
O5 0.0783 -0.0365 0.2176 633 189 4453
C6 -0.0009 0.0335 0.1291 -802 4654 -956
C7 -0.1433 -0.0005 0.1219 -2181 1409 -1040
C8 -0.2170 0.0469 -0.0108 3994 164 -337
C9 -0.3569 0.0085 -0.0274 -891 1151 245
O10 -0.1490 0.1043 -0.0975 -1560 -704 1283
H11 0.2866 -0.0310 -0.3140 -425 746 -4320
H12 0.3801 -0.1184 -0.1809 -1464 904 -674
H13 0.1455 0.0913 -0.1496 -571 359 -331
H14 0.2513 0.0913 0.0770 767 -69 -298
H15 0.3127 -0.0723 0.0463 1372 -1111 360
H16 0.0683 -0.1489 0.0455 956 1612 525
H17 0.0185 0.1476 0.1210 -274 -1756 489
H18 -0.2010 0.0521 0.2012 439 -598 -81
H19 -0.1605 -0.1052 0.1266 -122 -973 379
H20 -0.3721 -0.0969 -0.0211 56 -745 -142
H21 -0.3913 0.0513 -0.1207 -252 -196 -113
H22 -0.4138 0.0515 0.0559 -47 -22 -157

CO/C(CC1CCC1)=N\CCCO

Energy above the relaxed shape: 862.4 kJ/mol

atom x y z Fx Fy Fz
C1 0.0238 -0.3178 -0.0514 -5450 -1113 853
O2 0.0944 -0.2088 -0.0684 1699 5769 884
C3 0.0637 -0.1011 0.0143 754 1824 1230
C4 -0.0723 -0.1114 0.1085 4543 2935 -3474
C5 -0.1877 -0.0686 0.0170 1579 5079 9134
C6 -0.3078 -0.0402 0.1241 -2272 -894 -8140
C7 -0.3452 0.0864 0.0189 1880 -222 2554
C8 -0.1885 0.0821 -0.0135 -1429 1331 -2844
N9 0.1417 0.0089 0.0148 -10241 -4624 6772
C10 0.2464 0.0127 -0.0520 7561 121 -10267
C11 0.3349 0.1336 -0.0384 -4951 1630 925
C12 0.2405 0.2652 -0.0661 15902 -200 18085
O13 0.1609 0.2799 0.0500 -2140 -1308 2523
H14 0.0494 -0.3647 -0.1356 372 -2870 -3016
H15 -0.1082 -0.3013 -0.0638 3781 -620 785
H16 0.0578 -0.3744 0.0326 -527 -412 867
H17 -0.0716 -0.2061 0.1448 -564 -2819 930
H18 -0.0311 -0.0470 0.1906 -1492 60 -690
H19 -0.2056 -0.1210 -0.0622 -1322 -3328 -4044
H20 -0.2927 0.0061 0.2109 1219 848 3443
H21 -0.3828 -0.1180 0.1099 -123 79 1143
H22 -0.4028 0.0494 -0.0644 -407 275 -62
H23 -0.3829 0.1765 0.0775 191 -1023 -1321
H24 -0.1339 0.1531 0.0466 274 -444 838
H25 -0.1602 0.1196 -0.1193 -444 -948 1261
H26 0.2012 0.0220 -0.1636 1208 47 1067
H27 0.3102 -0.0756 -0.0763 -490 -234 1050
H28 0.4057 0.1531 -0.1060 3049 -603 -2459
H29 0.3685 0.1370 0.0626 487 578 667
H30 0.3292 0.3499 -0.0441 -2708 -1429 -1662
H31 0.1836 0.2649 -0.1261 -11582 75 -15204
H32 0.1192 0.1895 0.0857 1644 2441 -1827

O=C(O)C/C(=C/c1ccco1)C1CC1

Energy above the relaxed shape: 145.2 kJ/mol

atom x y z Fx Fy Fz
O1 -0.0663 0.0018 -0.3183 453 -817 -903
C2 -0.0283 -0.1123 -0.3020 -696 1172 3296
O3 -0.0343 -0.2122 -0.3864 323 -594 -640
C4 0.0172 -0.1627 -0.1628 2293 -573 -1404
C5 0.0098 -0.0609 -0.0556 65 1055 749
C6 0.1244 -0.0140 0.0040 774 -2233 -2026
C7 0.1417 0.0886 0.0997 333 -824 -1255
C8 0.0708 0.1904 0.1424 -4792 2608 810
C9 0.1400 0.2600 0.2392 3872 -813 1667
C10 0.2657 0.1919 0.2489 -1858 2047 -283
O11 0.2614 0.0975 0.1550 2730 -1752 674
C12 -0.1328 -0.0153 -0.0219 4713 4166 -2475
C13 -0.1753 -0.0181 0.1182 330 1422 2680
C14 -0.2266 -0.1077 0.0150 -4073 -4931 693
H15 -0.0605 -0.1742 -0.4693 -348 147 -931
H16 0.1267 -0.1973 -0.1801 -1607 434 419
H17 -0.0389 -0.2526 -0.1393 -172 -120 -48
H18 0.2260 -0.0635 -0.0287 -2032 944 592
H19 -0.0350 0.2190 0.1252 957 -660 -414
H20 0.1140 0.3396 0.3050 -439 397 -46
H21 0.3616 0.2100 0.3007 -903 -253 -452
H22 -0.1661 0.0768 -0.0785 440 -1245 444
H23 -0.1048 -0.0544 0.1952 -476 35 -712
H24 -0.2326 0.0695 0.1543 117 -837 -330
H25 -0.1981 -0.2177 0.0257 -445 1581 -272
H26 -0.3300 -0.0912 -0.0182 443 -355 171